## Geometry, computed (isolated molecules, Å, at the energy minimum)

### CC(=O)CC(=O)C(=O)CS, C6H8O3S

18
C6H8O3S
H 0.4619 1.4314 -1.7223
C -0.9221 -0.1884 -1.5121
O -1.9134 -0.0408 -0.8337
H -1.8991 -1.3489 -3.0098
S 1.7467 0.5554 3.4085
H -0.2884 -1.9303 -2.5281
C 0.1508 -0.0107 2.7462
H -0.4183 -0.5183 -3.5680
C 0.3721 0.5168 -1.1366
C 0.3003 -0.3226 1.2852
H -0.6066 0.7484 2.9168
O 0.4160 -1.4408 0.8399
H 1.2233 -0.1290 -1.3517
C 0.3411 0.8744 0.3240
H -0.0997 -0.9261 3.2743
H 1.6928 1.7725 2.8577
C -0.8921 -1.0470 -2.7413
O 0.3346 2.0041 0.7511

Rotational constants (GHz): 2.649, 0.599, 0.557

### CC(=O)CC(=O)C(=O)CS(C)(=O)=O, C7H10O5S

23
C7H10O5S
C 1.6121 -2.0193 0.0186
H 2.5895 -1.8660 0.4711
H 1.9910 2.5788 0.4253
O -2.4105 0.7617 0.6699
C -1.1375 -1.8526 0.4958
C -1.6466 0.5693 -0.2443
O 0.5554 -0.1891 1.5297
H -1.8538 -1.6553 1.2930
O 0.5651 -2.5370 2.3481
H -1.5059 2.5924 -0.8418
S 0.4520 -1.5998 1.2751
H 0.6916 3.6942 -0.0806
H 0.3736 2.4916 1.1671
H -1.2028 -2.8781 0.1430
H -1.1449 1.3925 -2.1346
C 0.9260 2.6805 0.2464
C -1.3079 -0.8741 -0.6381
C 0.4839 1.7008 -0.7967
H 1.4787 -3.0626 -0.2533
H 1.4837 -1.3518 -0.8302
O -1.2134 -1.1854 -1.8004
O 1.2401 0.9576 -1.3787
C -1.0196 1.6516 -1.0847

Rotational constants (GHz): 1.009, 0.609, 0.537

### CC(=O)CCC(=O)C(=O)CC(F)(F)F, C8H9F3O3

23
C8H9F3O3
H 2.7769 -2.8409 -0.6622
F -2.6133 1.2531 2.6882
C 2.6604 -2.2598 0.2522
F -3.7246 2.2008 1.1010
C -1.1510 1.2018 0.1210
H 1.2435 1.5928 -2.0558
C -0.3372 0.6215 -1.0385
O -0.8774 -0.1061 -1.8418
H 1.7395 -0.8264 -2.0696
H 3.0360 0.0085 -1.2391
O -0.8273 2.2455 0.6300
H -1.9951 -0.5705 0.9126
H 2.2923 -2.8900 1.0550
H 1.3767 1.6538 -0.2944
C -2.3529 0.3785 0.5118
H 3.6445 -1.8698 0.5144
C 1.9743 -0.2342 -1.1811
F -4.2931 0.2449 1.7986
C 1.1134 1.0201 -1.1373
O 0.7752 -0.8958 0.7565
H -2.9383 0.1512 -0.3772
C 1.7185 -1.1133 0.0223
C -3.2407 1.0343 1.5332

Rotational constants (GHz): 1.327, 0.347, 0.321

### CC(=O)CCC(=O)C(=O)CCN, C8H13NO3

25
C8H13NO3
H 0.7966 1.0965 -2.4732
C 1.3657 0.8484 -1.5772
H -1.8472 -3.0543 1.3183
C 1.0579 1.8768 -0.5065
H 0.3702 -0.1580 2.3491
C -1.8343 -2.0641 0.8643
H 0.8474 3.9722 -0.1389
C -1.4592 -0.9792 1.8706
H 1.6251 -0.8090 -0.2055
H -2.8172 -1.8695 0.4307
H 0.1885 -1.6992 2.8841
H -2.0759 -1.0732 2.7674
C 0.8483 3.2875 -0.9809
C -0.3793 -0.7539 -0.8215
H 1.6142 3.5705 -1.7026
H 1.3713 -1.3069 -1.8661
C -0.8052 -2.0997 -0.2377
O 0.9914 1.5762 0.6665
H 2.4223 0.9625 -1.8338
O -1.2255 0.0839 -1.0536
H -1.6638 -0.0025 1.4383
C 1.0820 -0.5661 -1.1190
N -0.0209 -1.0627 2.1289
H -0.1143 3.3353 -1.4922
O -0.3381 -3.1114 -0.7096

Rotational constants (GHz): 1.522, 0.630, 0.539